Distorted molecules: computed positions (Å) and forces (eV/Å, ±0.009); atoms in the order of the SMILES, hydrogens last

CC(=O)NCC(=N)OCB(O)O

Energy above the relaxed shape: 0.57 eV

atom x y z Fx Fy Fz
C1 -1.72 -1.99 -1.82 -1.23 -1.12 -1.36
C2 -0.69 -1.71 -0.81 1.03 0.68 1.99
O3 -0.97 -1.52 0.40 0.50 -0.40 -1.89
N4 0.60 -1.62 -1.25 -0.95 -0.23 -1.02
C5 1.66 -1.24 -0.36 1.16 0.86 -1.45
C6 1.50 0.09 0.33 -2.06 0.83 -2.71
N7 2.12 0.35 1.37 1.08 0.10 1.95
O8 0.66 0.90 -0.40 0.47 0.44 0.68
C9 0.31 2.21 0.19 -1.34 -3.30 1.54
B10 -0.69 1.99 1.50 1.33 -1.70 -2.41
O11 -1.30 0.81 1.78 -0.32 1.98 1.17
O12 -0.83 3.10 2.21 -1.70 0.82 2.45
H13 -2.22 -1.05 -2.12 0.15 -0.45 0.35
H14 -1.30 -2.43 -2.77 -0.33 0.37 1.02
H15 -2.47 -2.70 -1.39 0.80 0.95 -0.52
H16 0.79 -1.68 -2.27 -0.27 0.11 1.40
H17 2.60 -1.20 -0.98 -0.76 -0.07 0.69
H18 1.79 -1.93 0.42 0.23 -1.23 0.96
H19 1.93 1.27 1.73 0.06 0.22 0.03
H20 -0.24 2.69 -0.56 -0.73 0.81 -1.26
H21 1.16 2.76 0.43 1.56 0.94 0.29
H22 -1.09 0.04 1.29 0.36 -1.10 -0.93
H23 -1.47 2.92 2.95 0.97 0.48 -0.98

CC#CCC(=C=O)CF

Energy above the relaxed shape: 0.14 eV

atom x y z Fx Fy Fz
C1 1.94 -1.84 -1.86 -0.34 1.56 -0.21
C2 1.00 -1.37 -0.83 -0.45 0.33 0.53
C3 0.23 -0.98 0.02 0.53 -0.40 -0.57
C4 -0.72 -0.51 1.03 -0.91 -1.23 0.00
C5 -0.76 0.95 1.11 0.04 2.69 0.06
C6 -0.49 1.64 2.23 -0.08 -1.59 -1.26
O7 -0.19 2.14 3.23 0.01 0.57 0.48
C8 -1.15 1.78 -0.10 0.02 -0.52 0.62
F9 -2.51 1.63 -0.35 -0.26 -0.07 -0.12
H10 1.40 -2.38 -2.61 -0.12 -0.28 -0.41
H11 2.67 -2.47 -1.41 0.74 -0.57 0.28
H12 2.44 -0.97 -2.34 -0.32 -0.74 0.35
H13 -1.76 -0.88 0.75 0.99 0.20 0.32
H14 -0.47 -0.94 2.00 -0.11 -0.08 -0.18
H15 -0.97 2.83 0.04 0.18 0.19 0.10
H16 -0.63 1.42 -0.99 0.09 -0.06 0.01

Cc1ccc(C=C=CC(N)=O)cc1

Energy above the relaxed shape: 1.75 eV

atom x y z Fx Fy Fz
C1 -3.08 1.51 -2.51 -1.06 -0.26 2.24
C2 -2.17 0.80 -1.52 -3.42 -0.59 0.49
C3 -2.74 0.14 -0.42 2.83 -1.42 1.89
C4 -1.92 -0.61 0.52 1.31 2.27 -3.73
C5 -0.50 -0.62 0.21 -0.77 -1.54 3.39
C6 0.40 -1.34 1.24 -3.36 0.19 -0.13
C7 1.68 -1.42 1.12 -8.09 0.18 0.44
C8 2.86 -1.53 1.06 12.07 0.50 0.75
C9 3.88 -0.49 1.74 1.05 -0.34 -2.59
N10 3.24 0.54 2.31 1.54 1.07 1.08
O11 5.12 -0.49 1.51 -3.03 -0.52 1.01
C12 0.03 0.03 -0.88 -2.64 0.02 -0.34
C13 -0.87 0.66 -1.75 2.91 0.21 0.08
H14 -3.32 0.89 -3.34 0.18 -0.40 -0.97
H15 -2.71 2.48 -2.79 0.22 0.42 -0.38
H16 -4.05 1.64 -1.98 0.52 0.30 -0.47
H17 -3.74 0.13 -0.11 -1.78 0.47 -0.29
H18 -2.39 -1.08 1.35 0.12 -0.39 0.54
H19 -0.11 -1.87 2.10 0.73 0.82 -1.30
H20 3.52 -2.25 0.58 -0.44 -0.53 -0.34
H21 2.25 0.60 2.36 -0.44 -0.13 0.08
H22 3.84 1.26 2.72 -0.79 -0.57 -0.39
H23 1.03 -0.01 -1.13 1.79 -0.07 -0.18
H24 -0.49 1.17 -2.59 0.57 0.31 -0.86

CN(C)/C=C(/O)Cc1ccccc1

Energy above the relaxed shape: 6.14 eV

atom x y z Fx Fy Fz
C1 -1.42 -3.18 -0.59 -0.14 -3.64 0.41
N2 -0.99 -1.84 -0.52 -2.42 1.67 1.00
C3 -2.00 -1.03 -1.36 0.86 -1.60 4.07
C4 -1.07 -1.43 0.91 -3.02 -1.24 0.12
C5 -0.07 -0.81 1.45 6.90 1.03 -3.26
O6 0.32 -0.46 2.66 -7.55 0.34 2.93
C7 1.28 -0.55 0.55 -0.75 1.82 6.29
C8 1.34 0.89 0.15 0.18 0.81 1.43
C9 1.08 1.23 -1.09 -1.25 -0.61 -5.45
C10 1.06 2.65 -1.53 -1.57 -6.91 -3.12
C11 1.33 3.48 -0.64 1.91 9.90 1.29
C12 1.75 3.19 0.66 0.36 11.45 -0.02
C13 1.59 2.05 1.04 0.48 -15.31 6.29
H14 -2.47 -3.47 -0.26 0.93 0.86 0.28
H15 -1.45 -3.52 -1.61 0.37 0.04 -0.55
H16 -0.70 -3.87 -0.05 -0.87 0.82 -0.48
H17 -1.74 -0.08 -1.12 0.88 3.07 -0.52
H18 -2.98 -1.12 -0.97 -1.16 -0.56 0.74
H19 -2.08 -1.34 -2.32 0.63 -0.64 -3.09
H20 -1.91 -1.70 1.68 0.90 0.13 -2.00
H21 -0.88 -0.45 3.02 5.05 0.13 -0.06
H22 1.22 -1.31 -0.10 0.34 -1.90 -3.25
H23 2.07 -0.80 1.35 -0.91 0.42 -1.43
H24 0.85 0.36 -1.84 0.49 2.02 1.34
H25 0.77 2.93 -2.52 -0.05 -0.13 -0.42
H26 1.34 4.64 -1.04 0.01 -2.81 1.48
H27 1.91 3.99 1.48 0.04 -1.05 -2.00
H28 1.86 1.58 2.11 -0.66 1.88 -2.02